**Proton affinities, computed (gas phase, 298.15 K, machine-learned potential, ±0.02 eV)**

CCC(=O)OCC(C)=O:

ion formed: atom, proton affinity (eV)
CCC(=[OH+])OCC(C)=O: O, 8.806
CCC(=O)[OH+]CC(C)=O: O, 8.218

N#CC(O)(CC1CCC1)c1cccs1:

[NH+]#CC(O)(CC1CCC1)c1cccs1: N, 8.329

CSC1CCCC(C2CC2)C1:

C[SH+]C1CCCC(C2CC2)C1: S, 8.988

COc1ccc(Br)cc1:

C[OH+]c1ccc(Br)cc1: O, 7.967